## Calculated enthalpies of isomers (isolated molecules, 298.15 K, ±1 kJ/mol)

### C6H9NOS

isomer	relative enthalpy (kJ/mol)
C=CC[C@H](C#N)[S@](C)=O	4
C=CC[C@H](C#N)[S@@](C)=O	0

### C4H8BBr

isomer	relative enthalpy (kJ/mol)
C=C(C)CBBr	0
C=C(C)BCBr	85
BrBCC1CC1	40
C=CCBCBr	99

### C10H13FO3S

isomer	relative enthalpy (kJ/mol)
C[S@](=O)C[C@@H](O)[C@@H](O)c1ccc(F)cc1	1
C[S@](=O)C[C@H](O)[C@@H](O)c1ccc(F)cc1	3
C[S@](=O)C[C@H](O)[C@H](O)c1ccc(F)cc1	0
C[S@](=O)C[C@@H](O)[C@H](O)c1ccc(F)cc1	5

### C11H13Cl

isomer	relative enthalpy (kJ/mol)
ClC[C@H]1CC[C@H]1c1ccccc1	5
ClC[C@H]1CC[C@@H]1c1ccccc1	0